Tautomeric equilibria, calculated (isolated molecules, 298.15 K, ±1.5 to 4 kJ/mol)

tautomer A: tautomer B | ΔH (A to B) (kJ/mol) | ΔG (A to B) (kJ/mol)
O=C(CO)Cc1cccs1: OC=C(O)Cc1cccs1 | 33.2 | 34.2
O=C(CO)Cc1cccs1: OCC(O)=Cc1cccs1 | 29.0 | 30.6
O=C(CO)Cc1cccs1: O=CC(O)Cc1cccs1 | 11.6 | 12.7
Sc1cc(C2CC2)ccn1: S=c1cc(C2CC2)cc[nH]1 | 4.0 | 5.9
O=C(O)CNC(=O)NCC(=O)O: O=C(NC=C(O)O)NC=C(O)O | 177.1 | 181.4
O=C(O)CNC(=O)NCC(=O)O: O=C(O)CN=C(O)NC=C(O)O | 136.8 | 144.1
O=C(O)CNC(=O)NCC(=O)O: O=C(O)CNC(=O)NC=C(O)O | 83.7 | 85.0
O=C(O)CNC(=O)NCC(=O)O: O=C(O)CNC(O)=NC=C(O)O | 146.5 | 151.2
O=C(NCF)c1cccc(C(F)(F)F)c1: OC(=NCF)c1cccc(C(F)(F)F)c1 | 43.9 | 45.0
C#CCOC(=O)NCC(N)=O: C#CCOC(=O)NC=C(N)O | 86.5 | 89.1
C#CCOC(=O)NCC(N)=O: C#CCOC(=O)NCC(=N)O | 53.5 | 52.3
C#CCOC(=O)NCC(N)=O: C#CCOC(O)=NCC(=N)O | 124.6 | 125.6
C#CCOC(=O)NCC(N)=O: C#CCOC(O)=NC=C(N)O | 154.3 | 154.6
CSc1ccc(N)nn1: CSc1ccc(=N)[nH]n1 | 32.9 | 32.6
CC(C)(C)CCCCCC=O: CC(C)(C)CCCCC=CO | 37.1 | 39.2
CSc1nc2ccc(-c3ccccc3)cc2[nH]1: CSc1nc2cc(-c3ccccc3)ccc2[nH]1 | 0.5 | 0.1
O=C(CO)NCc1ccncc1: O=CC(O)NCc1ccncc1 | 76.6 | 78.2
O=C(CO)NCc1ccncc1: OC=C(O)NCc1ccncc1 | 104.0 | 106.3
O=C(CO)NCc1ccncc1: OCC(O)=NCc1ccncc1 | 63.0 | 64.4
COc1cccc(C#CC2CCNC(N)C2C(C)=O)c1: COc1cccc(C#CC2CCNC(N)C2=C(C)O)c1 | 60.8 | 63.3
COc1cccc(C#CC2CCNC(N)C2C(C)=O)c1: C=C(O)C1C(C#Cc2cccc(OC)c2)CCNC1N | 53.5 | 58.1
C=CCC(=O)CC(C)(C)C: C=CCC(O)=CC(C)(C)C | 48.7 | 49.7
C=CCC(=O)CC(C)(C)C: CC=CC(=O)CC(C)(C)C | -17.3 | -17.9
C=CCC(=O)CC(C)(C)C: CC=CC(O)=CC(C)(C)C | 28.3 | 27.3
C=CCC(=O)CC(C)(C)C: C=CC=C(O)CC(C)(C)C | 23.7 | 24.3
SCc1nc(Cl)c[nH]1: SCc1ncc(Cl)[nH]1 | 8.0 | 7.0